Computed reaction enthalpies from bond strengths (isolated molecules, 298.15 K, bond dissociation enthalpies in kJ/mol, from a machine-learned potential, ±2 kJ/mol)

CC=C=Cc1ccco1 + O (water) -> CC=C=CO + c1ccoc1 (furan); broken C-C in CC=C=Cc1ccco1 432, O-H in O (water) 496; formed C-O in CC=C=CO 351, C-H in c1ccoc1 (furan) 502; ΔH 928 - 853 = 75 kJ/mol